Electron affinities of radicals, calculated (isolated molecules, 298.15 K, from a machine-learned potential, ±3 kJ/mol)

radical	anion	electron affinity (kJ/mol)
CC(C)c1ccc2ccc(C[NH])nc2c1	CC(C)c1ccc2ccc(C[NH-])nc2c1	120
CC(C)c1ccc2ccc(C[NH])cc2n1	CC(C)c1ccc2ccc(C[NH-])cc2n1	121
CC(C)c1ccc2ccc(C([NH])=O)nc2c1	CC(C)c1ccc2ccc(C([NH-])=O)nc2c1	290